Computed effects of one substituent (isolated molecules, 298.15 K, ±0.5 kcal/mol):

Bond dissociation enthalpy

| substituent | molecule | product | bond dissociation enthalpy (kcal/mol) |
| --- | --- | --- | --- |
| carbamoyl | CS(=O)(=O)c1cccc2cc(C(N)=O)[nH]c12 | CS(=O)(=O)c1cccc2[c]c(C(N)=O)[nH]c12 + [H] | 119.3 |
| tert-butyl | CC(C)(C)c1cc2cccc(S(C)(=O)=O)c2[nH]1 | CC(C)(C)c1[c]c2cccc(S(C)(=O)=O)c2[nH]1 + [H] | 119.7 |
| isopropyl | CC(C)c1cc2cccc(S(C)(=O)=O)c2[nH]1 | CC(C)c1[c]c2cccc(S(C)(=O)=O)c2[nH]1 + [H] | 119.8 |
| ethyl | CCc1cc2cccc(S(C)(=O)=O)c2[nH]1 | CCc1[c]c2cccc(S(C)(=O)=O)c2[nH]1 + [H] | 120.0 |
| mercapto | CS(=O)(=O)c1cccc2cc(S)[nH]c12 | CS(=O)(=O)c1cccc2[c]c(S)[nH]c12 + [H] | 120.7 |
| acetoxy | CC(=O)Oc1cc2cccc(S(C)(=O)=O)c2[nH]1 | CC(=O)Oc1[c]c2cccc(S(C)(=O)=O)c2[nH]1 + [H] | 120.8 |
| ethynyl | C#Cc1cc2cccc(S(C)(=O)=O)c2[nH]1 | C#Cc1[c]c2cccc(S(C)(=O)=O)c2[nH]1 + [H] | 120.8 |
| cyano | CS(=O)(=O)c1cccc2cc(C#N)[nH]c12 | CS(=O)(=O)c1cccc2[c]c(C#N)[nH]c12 + [H] | 121.2 |

| substituent | molecule | product | bond dissociation enthalpy (kcal/mol) |
| --- | --- | --- | --- |
| dimethylamino | C#CCC(CN(C)C)OC(C)=O | C#CC[CH]OC(C)=O + [CH2]N(C)C | 82.2 |
| acetyl | C#CCC(CC(C)=O)OC(C)=O | C#CC[CH]OC(C)=O + [CH2]C(C)=O | 85.4 |
| tert-butyl | C#CCC(CC(C)(C)C)OC(C)=O | C#CC[CH]OC(C)=O + [CH2]C(C)(C)C | 90.3 |
| chloromethyl | C#CCC(CCCl)OC(C)=O | C#CC[CH]OC(C)=O + [CH2]CCl | 90.9 |
| H | C#CCC(C)OC(C)=O | C#CC[CH]OC(C)=O + [CH3] | 91.4 |
| cyanomethyl | C#CCC(CCC#N)OC(C)=O | C#CC[CH]OC(C)=O + [CH2]CC#N | 92.0 |

Deprotonation enthalpy

| substituent | molecule | product | deprotonation enthalpy (kcal/mol) |
| --- | --- | --- | --- |
| cyano | C=CC1CCN(C#N)C(=O)C1 | C=CC1[CH-]C(=O)N(C#N)CC1 | 352.8 |
| methoxycarbonyl | C=CC1CCN(C(=O)OC)C(=O)C1 | C=CC1[CH-]C(=O)N(C(=O)OC)CC1 | 359.4 |
| bromo | C=CC1CCN(Br)C(=O)C1 | C=CC1[CH-]C(=O)N(Br)CC1 | 362.4 |
| hydroxy | C=CC1CCN(O)C(=O)C1 | C=CC1[CH-]C(=O)N(O)CC1 | 362.7 |
| vinyl | C=CC1CCN(C=C)C(=O)C1 | C=CC1[CH-]C(=O)N(C=C)CC1 | 363.8 |
| benzyl | C=CC1CCN(Cc2ccccc2)C(=O)C1 | C=CC1[CH-]C(=O)N(Cc2ccccc2)CC1 | 368.6 |
| isopropyl | C=CC1CCN(C(C)C)C(=O)C1 | C=CC1[CH-]C(=O)N(C(C)C)CC1 | 371.8 |
| ethyl | C=CC1CCN(CC)C(=O)C1 | C=CC1[CH-]C(=O)N(CC)CC1 | 372.5 |